**Computed bond dissociation enthalpies (gas phase, 298.15 K, from a machine-learned potential, ±0.5 kcal/mol)**

CC(C)(CS)C(F)(F)F

bond: radicals formed; bond dissociation enthalpy (kcal/mol)
- C-C: methyl radical ([CH3]) + C[C](CS)C(F)(F)F; 87.9
- C-C: C[C](C)C(F)(F)F + [CH2]S; 81.5
- C-S: [CH2]C(C)(C)C(F)(F)F + sulfanyl radical ([SH]); 74.8
- C-C: C[C](C)CS + F[C](F)F; 95.9
- C-F: CC(C)(CS)[C](F)F + fluorine atom ([F]); 127.1
- C-H: [CH2]C(C)(CS)C(F)(F)F + hydrogen atom ([H]); 103.3
- C-H: CC(C)([CH]S)C(F)(F)F + hydrogen atom ([H]); 95.0
- S-H: CC(C)(C[S])C(F)(F)F + hydrogen atom ([H]); 86.5

CC(C)(CS)C(N)=O

- C-C: methyl radical ([CH3]) + C[C](CS)C(N)=O; 80.8
- C-C: C[C](C)C(N)=O + [CH2]S; 75.8
- C-S: [CH2]C(C)(C)C(N)=O + sulfanyl radical ([SH]); 75.6
- C-C: C[C](C)CS + N[C]=O; 83.1
- C-N: CC(C)([C]=O)CS + amino radical ([NH2]); 98.7
- C-H: [CH2]C(C)(CS)C(N)=O + hydrogen atom ([H]); 102.2
- C-H: CC(C)([CH]S)C(N)=O + hydrogen atom ([H]); 94.3
- S-H: CC(C)(C[S])C(N)=O + hydrogen atom ([H]); 87.6
- N-H: CC(C)(CS)C([NH])=O + hydrogen atom ([H]); 111.9

CC(C)(CS)c1ccccc1

- C-C: methyl radical ([CH3]) + C[C](CS)c1ccccc1; 75.6
- C-C: C[C](C)c1ccccc1 + [CH2]S; 70.5
- C-S: [CH2]C(C)(C)c1ccccc1 + sulfanyl radical ([SH]); 76.2
- C-C: C[C](C)CS + phenyl radical ([c]1ccccc1); 97.3
- C-H: [CH2]C(C)(CS)c1ccccc1 + hydrogen atom ([H]); 102.3
- C-H: CC(C)([CH]S)c1ccccc1 + hydrogen atom ([H]); 93.7
- S-H: CC(C)(C[S])c1ccccc1 + hydrogen atom ([H]); 87.6
- C-H: CC(C)(CS)c1[c]cccc1 + hydrogen atom ([H]); 111.7
- C-H: CC(C)(CS)c1c[c]ccc1 + hydrogen atom ([H]); 112.4
- C-H: CC(C)(CS)c1cc[c]cc1 + hydrogen atom ([H]); 113.0

CC(C)(C[N+](=O)[O-])C(N)=O

- C-C: methyl radical ([CH3]) + C[C](C[N+](=O)[O-])C(N)=O; 82.3
- C-C: C[C](C)C(N)=O + [CH2][N+](=O)[O-]; 81.8
- C-C: C[C](C)C[N+](=O)[O-] + N[C]=O; 82.6
- C-N: CC(C)([C]=O)C[N+](=O)[O-] + amino radical ([NH2]); 99.4
- C-H: [CH2]C(C)(C[N+](=O)[O-])C(N)=O + hydrogen atom ([H]); 101.3
- C-H: CC(C)([CH][N+](=O)[O-])C(N)=O + hydrogen atom ([H]); 98.9
- N-H: CC(C)(C[N+](=O)[O-])C([NH])=O + hydrogen atom ([H]); 111.9
- C-N: [CH2]C(C)(C)C(N)=O + O=[N+][O-]; 61.5